## Isomers, calculated (gas phase, 298.15 K)

### C5H7NO (±0.17 kcal/mol)

isomer: enthalpy above the lowest of these (kcal/mol)
C#CC/C=N\CO: 3.6
C#CC/C=N/CO: 0.0

### C12H13F3O2 (±0.3 kcal/mol)

OCC/C=C/[C@@H](O)c1ccc(C(F)(F)F)cc1: 0.2
OCC/C=C\[C@@H](O)c1ccc(C(F)(F)F)cc1: 0.0

### C4H7NO6 (±0.5 kcal/mol)

COCCC(=O)OO[N+](=O)[O-]: 114.1
O=C(CCCO)OO[N+](=O)[O-]: 103.8
COCOC(=O)[C@@H](O)[N+](=O)[O-]: 35.4
CO[C@@H](O)C(=O)OC[N+](=O)[O-]: 35.1
COCOC(=O)OC[N+](=O)[O-]: 32.5
O=C(OCCO)OC[N+](=O)[O-]: 25.8
O=C(O)C[C@@H](O)[C@H](O)[N+](=O)[O-]: 8.9
O=C(O)CCC(O)(O)[N+](=O)[O-]: 0.0

### C14H13N5O3 (±0.3 kcal/mol)

C(#C[C@@H]1N[C@H]2CCC[C@@H]2O1)O/N=C/c1ccc2nonc2n1: 16.0
C(#C[C@@H]1N[C@@H]2CCC[C@@H]2O1)O/N=C\c1ccc2nonc2n1: 6.1
C(#C[C@@H]1N[C@@H]2CCC[C@@H]2O1)O/N=C/c1ccc2nonc2n1: 0.0